Calculated bond strengths (isolated molecules, 298.15 K, some bonds left out, ±2 kJ/mol)

**C[Si](C)(C)C1=CC1**

| bond | radicals formed | bond dissociation enthalpy (kJ/mol) |
| --- | --- | --- |
| C-H | C[Si](C)(C)C1=[C]C1 + [H] (hydrogen atom) | 445 |
| C-Si | C[Si](C)C + [C]1=CC1 | 444 |
| C-H | [CH2][Si](C)(C)C1=CC1 + [H] (hydrogen atom) | 424 |
| C-H | C[Si](C)(C)C1=C[CH]1 + [H] (hydrogen atom) | 416 |
| C-Si | [CH3] (methyl radical) + C[Si](C)C1=CC1 | 381 |

**NC(=O)c1cn[nH]c1C(=O)O**

| bond | radicals formed | bond dissociation enthalpy (kJ/mol) |
| --- | --- | --- |
| O-H | NC(=O)c1cn[nH]c1C([O])=O + [H] (hydrogen atom) | 494 |
| N-H | NC(=O)C1=C(C(=O)O)[N]N=C1 + [H] (hydrogen atom) | 490 |
| C-H | NC(=O)c1[c]n[nH]c1C(=O)O + [H] (hydrogen atom) | 488 |
| C-O | NC(=O)c1cn[nH]c1[C]=O + [OH] (hydroxyl radical) | 481 |
| N-H | [NH]C(=O)c1cn[nH]c1C(=O)O + [H] (hydrogen atom) | 479 |
| C-C | N[C]=O + O=C(O)c1[c]cn[nH]1 | 479 |
| C-N | [NH2] (amino radical) + O=[C]c1cn[nH]c1C(=O)O | 439 |

**CS(=O)(=O)c1cscc1C1CC1**

| bond | radicals formed | bond dissociation enthalpy (kJ/mol) |
| --- | --- | --- |
| C-H | CS(=O)(=O)c1[c]scc1C1CC1 + [H] (hydrogen atom) | 502 |
| C-C | CS(=O)(=O)c1[c]csc1 + [CH]1CC1 | 493 |
| C-H | CS(=O)(=O)c1cs[c]c1C1CC1 + [H] (hydrogen atom) | 492 |
| C-H | CS(=O)(=O)c1cscc1C1[CH]C1 + [H] (hydrogen atom) | 459 |
| C-H | [CH2]S(=O)(=O)c1cscc1C1CC1 + [H] (hydrogen atom) | 437 |
| C-H | CS(=O)(=O)c1cscc1[C]1CC1 + [H] (hydrogen atom) | 413 |
| C-S | C[S](=O)=O + [c]1cscc1C1CC1 | 358 |
| C-S | [CH3] (methyl radical) + O=[S](=O)c1cscc1C1CC1 | 305 |

**C#CCCC(=O)Br**

| bond | radicals formed | bond dissociation enthalpy (kJ/mol) |
| --- | --- | --- |
| C-H | [C]#CCCC(=O)Br + [H] (hydrogen atom) | 559 |
| C-C | [C]#C + [CH2]CC(=O)Br | 522 |
| C-H | C#CC[CH]C(=O)Br + [H] (hydrogen atom) | 395 |
| C-H | C#C[CH]CC(=O)Br + [H] (hydrogen atom) | 376 |
| C-C | C#C[CH2] + [CH2]C(=O)Br | 311 |
| C-Br | C#CCC[C]=O + [Br] (bromine atom) | 291 |